Computed conformers of O=C[C@H]1[C@@H]2CCC[C@H](NS(=O)(=O)[C@H]3CSC[C@H]4SC[C@H]43)[C@@H]2N[C@@H]1F (gas phase, atoms numbered as in the SMILES, hydrogens last, ±0.1 kcal/mol):

conformer	shape	energy above the lowest (kcal/mol)
1	O1-C2-C3-C4 -110°; C7-C8-N9-S10 174°; C8-N9-S10-O11 97°; N9-S10-C13-C14 -180°	0.00
2	O1-C2-C3-C4 5°; C7-C8-N9-S10 91°; C8-N9-S10-O11 -20°; N9-S10-C13-C14 65°	0.95
3	O1-C2-C3-C4 -107°; C7-C8-N9-S10 -89°; C8-N9-S10-O11 -57°; N9-S10-C13-C14 65°; hydrogen bond N22-H···O11 2.01 Å	2.78
4	O1-C2-C3-C4 -124°; C7-C8-N9-S10 99°; C8-N9-S10-O11 -39°; N9-S10-C13-C14 69°	3.64
5	O1-C2-C3-C4 0°; C7-C8-N9-S10 70°; C8-N9-S10-O11 143°; N9-S10-C13-C14 173°	5.19